Bond lengths and angles of O=[N+]([O-])[C@H]1C[C@H](OC(F)(F)F)CS1, computed (gas phase, atoms numbered as in the SMILES, hydrogens last):

| bond | length (Å) |
| --- | --- |
| O1=N2 | 1.221 |
| N2-O3 | 1.218 |
| N2-C4 | 1.514 |
| C4-C5 | 1.513 |
| C5-C6 | 1.518 |
| C6-O7 | 1.437 |
| O7-C8 | 1.341 |
| C8-F9 | 1.339 |
| C8-F10 | 1.335 |
| C8-F11 | 1.318 |
| C6-C12 | 1.523 |
| C12-S13 | 1.818 |
| S13-C4 | 1.812 |

| angle | value (degrees) |
| --- | --- |
| O1-N2-O3 | 125.8 |
| O1-N2-C4 | 118.2 |
| O3-N2-C4 | 116.1 |
| N2-C4-C5 | 111.8 |
| N2-C4-S13 | 108.5 |
| C5-C4-S13 | 107.4 |
| C4-C5-C6 | 107.3 |
| C5-C6-O7 | 107.5 |
| C5-C6-C12 | 107.0 |
| O7-C6-C12 | 110.9 |
| C6-O7-C8 | 115.4 |
| O7-C8-F9 | 112.4 |
| O7-C8-F10 | 112.5 |
| O7-C8-F11 | 108.3 |